Bond dissociation enthalpies, calculated (isolated molecules, 298.15 K, ±0.02 eV)

OB(O)CC(O)Oc1ccccc1

| bond | radicals formed | bond dissociation enthalpy (eV) |
| --- | --- | --- |
| B-O | hydroxyl radical, [OH] + O[B]CC(O)Oc1ccccc1 | 6.579 |
| O-H | [O]B(O)CC(O)Oc1ccccc1 + hydrogen atom, [H] | 5.027 |
| C-H | OB(O)CC(O)Oc1cc[c]cc1 + hydrogen atom, [H] | 4.928 |
| C-H | OB(O)CC(O)Oc1[c]cccc1 + hydrogen atom, [H] | 4.906 |
| C-H | OB(O)CC(O)Oc1c[c]ccc1 + hydrogen atom, [H] | 4.880 |
| C-B | O[B]O + [CH2]C(O)Oc1ccccc1 | 4.665 |
| O-H | [O]C(CB(O)O)Oc1ccccc1 + hydrogen atom, [H] | 4.614 |
| C-O | [O]C(O)CB(O)O + phenyl radical, [c]1ccccc1 | 4.354 |
| C-O | OB(O)C[CH]Oc1ccccc1 + hydroxyl radical, [OH] | 4.313 |
| C-H | OB(O)[CH]C(O)Oc1ccccc1 + hydrogen atom, [H] | 4.245 |
| C-H | OB(O)C[C](O)Oc1ccccc1 + hydrogen atom, [H] | 4.155 |
| C-C | [CH2]B(O)O + O[CH]Oc1ccccc1 | 3.815 |
| C-O | O[CH]CB(O)O + phenoxy radical, [O]c1ccccc1 | 3.083 |

CSc1ccc(-c2ccccc2)s1

| bond | radicals formed | bond dissociation enthalpy (eV) |
| --- | --- | --- |
| C-C | CSc1cc[c]s1 + phenyl radical, [c]1ccccc1 | 5.309 |
| C-H | CSc1[c]cc(-c2ccccc2)s1 + hydrogen atom, [H] | 5.028 |
| C-H | CSc1c[c]c(-c2ccccc2)s1 + hydrogen atom, [H] | 4.976 |
| C-H | CSc1ccc(-c2cc[c]cc2)s1 + hydrogen atom, [H] | 4.904 |
| C-H | CSc1ccc(-c2c[c]ccc2)s1 + hydrogen atom, [H] | 4.887 |
| C-H | CSc1ccc(-c2[c]cccc2)s1 + hydrogen atom, [H] | 4.883 |
| C-H | [CH2]Sc1ccc(-c2ccccc2)s1 + hydrogen atom, [H] | 4.101 |
| C-S | C[S] + [c]1ccc(-c2ccccc2)s1 | 3.948 |
| C-S | methyl radical, [CH3] + [S]c1ccc(-c2ccccc2)s1 | 2.606 |

C=CC(=O)OCOC(F)(F)F

| bond | radicals formed | bond dissociation enthalpy (eV) |
| --- | --- | --- |
| C-F | C=CC(=O)OCO[C](F)F + fluorine atom, [F] | 5.557 |
| C-H | C=[C]C(=O)OCOC(F)(F)F + hydrogen atom, [H] | 4.894 |
| C-H | [CH]=CC(=O)OCOC(F)(F)F + hydrogen atom, [H] | 4.874 |
| C-C | vinyl radical, [CH]=C + O=[C]OCOC(F)(F)F | 4.580 |
| C-H | C=CC(=O)O[CH]OC(F)(F)F + hydrogen atom, [H] | 4.381 |
| C-O | C=CC(=O)OC[O] + F[C](F)F | 4.370 |
| C-O | [CH2]OC(=O)C=C + [O]C(F)(F)F | 4.265 |
| C-O | C=C[C]=O + [O]COC(F)(F)F | 4.179 |
| C-O | C=CC([O])=O + [CH2]OC(F)(F)F | 3.942 |

CC(=O)Nc1cccc(S(C)(=O)=O)n1

| bond | radicals formed | bond dissociation enthalpy (eV) |
| --- | --- | --- |
| C-H | CC(=O)Nc1cc[c]c(S(C)(=O)=O)n1 + hydrogen atom, [H] | 5.069 |
| C-H | CC(=O)Nc1[c]ccc(S(C)(=O)=O)n1 + hydrogen atom, [H] | 4.964 |
| C-H | CC(=O)Nc1c[c]cc(S(C)(=O)=O)n1 + hydrogen atom, [H] | 4.890 |
| C-N | CC([NH])=O + CS(=O)(=O)c1ccc[c]n1 | 4.855 |
| N-H | CC(=O)[N]c1cccc(S(C)(=O)=O)n1 + hydrogen atom, [H] | 4.562 |
| C-H | [CH2]S(=O)(=O)c1cccc(NC(C)=O)n1 + hydrogen atom, [H] | 4.540 |
| C-H | [CH2]C(=O)Nc1cccc(S(C)(=O)=O)n1 + hydrogen atom, [H] | 4.251 |
| C-C | methyl radical, [CH3] + CS(=O)(=O)c1cccc(N[C]=O)n1 | 3.879 |
| C-N | acetyl radical, C[C]=O + CS(=O)(=O)c1cccc([NH])n1 | 3.830 |
| C-S | CC(=O)Nc1ccc[c]n1 + C[S](=O)=O | 3.334 |
| C-S | CC(=O)Nc1cccc([S](=O)=O)n1 + methyl radical, [CH3] | 3.143 |

[N-]=[N+]=CC1CC(N)CO1

| bond | radicals formed | bond dissociation enthalpy (eV) |
| --- | --- | --- |
| N-H | [N-]=[N+]=CC1CC([NH])CO1 + hydrogen atom, [H] | 4.354 |
| C-H | [N-]=[N+]=CC1[CH]C(N)CO1 + hydrogen atom, [H] | 4.263 |
| C-H | [N-]=[N+]=[C]C1CC(N)CO1 + hydrogen atom, [H] | 4.212 |
| C-H | [N-]=[N+]=CC1CC(N)[CH]O1 + hydrogen atom, [H] | 4.055 |
| C-H | [N-]=[N+]=CC1C[C](N)CO1 + hydrogen atom, [H] | 3.999 |
| C-N | [N-]=[N+]=CC1C[CH]CO1 + amino radical, [NH2] | 3.686 |
| C-C | [CH]=[N+]=[N-] + NC1C[CH]OC1 | 3.563 |
| C-H | [N-]=[N+]=C[C]1CC(N)CO1 + hydrogen atom, [H] | 2.962 |